## Bonds broken and formed, calculated (gas phase, 298.15 K, bond dissociation enthalpies in kcal/mol, ±0.6 kcal/mol)

COP(=O)(CC(=O)OCCl)OC + hydrogen bromide, Br → bromomethane, CBr + COP(=O)(O)CC(=O)OCCl
Broken: C-O in COP(=O)(CC(=O)OCCl)OC 92.6, Br-H in hydrogen bromide, Br 87.2
Formed: C-Br in bromomethane, CBr 70.2, O-H in COP(=O)(O)CC(=O)OCCl 117.1
ΔH = 179.8 - 187.3 = -7.5 kcal/mol

C=CC1C(=O)OCC1N(C)C + methane, C → CC1C(=O)OCC1N(C)C + ethylene, C=C
Broken: C-C in C=CC1C(=O)OCC1N(C)C 95.8, C-H in methane, C 104.7
Formed: C-C in CC1C(=O)OCC1N(C)C 85.4, C-H in ethylene, C=C 110.5
ΔH = 200.5 - 195.9 = 4.6 kcal/mol